Enthalpies of isomers, calculated (gas phase, 298.15 K)

C11H17N (±0.9 kJ/mol)

isomer: enthalpy above the lowest of these (kJ/mol)
C=CC/C=C\N[C@@H](C=C)C(=C)C: 0
C=CC/C=C/N[C@@H](C=C)C(=C)C: 2

C15H10F3N5O (±4 kJ/mol)

ONc1c(/N=N/c2cccnc2)ccc2cncc(C(F)(F)F)c12: 0
Cc1nnnc2cnc(C#Cc3cnco3)c(CCC(F)(F)F)c12: 47

C4H6BF2NO2 (±0.8 kJ/mol)

OB(O)/C=C\C=N\C(F)F: 0
OB(O)/C=C/C=N/C(F)F: 3
OB(O)/C=C/C=N\C(F)F: 19
OB(O)/C=C\C=N/C(F)F: 28

C10H9NO3 (±1 kJ/mol)

O=C[C@@H](/C=C/[N+](=O)[O-])c1ccccc1: 0
O=C[C@@H](/C=C\[N+](=O)[O-])c1ccccc1: 3